Heats of reaction, calculated (gas phase, 298.15 K, from a machine-learned potential, ±0.6 kcal/mol):

| reaction | type | heat of reaction (kcal/mol) | Gibbs energy of reaction (kcal/mol) |
| --- | --- | --- | --- |
| C[Si](C)(C)C(Cl)CCCl + C → CCCCl + C[Si](C)(C)CCl | exchange of groups with methane | 4.9 | 2.1 |
| C[Si](C)(C)C(Cl)CCCl → C[Si](C)(C)C=CCCl + Cl | loss of hydrogen chloride | 16.2 | 4.6 |
| C[Si](C)(C)C(Cl)CCCl + ClCl → C[Si](C)(C)C(Cl)CC(Cl)Cl + Cl | chlorination of a saturated carbon | -27.4 | -26.7 |
| C[Si](C)(C)C(Cl)CCCl + C → CCC(Cl)[Si](C)(C)C + CCl | exchange of groups with methane | 5.2 | 3.6 |